Electron affinities of radicals, computed (gas phase, 298.15 K, ±2 kJ/mol)

radical	anion	electron affinity (kJ/mol)
[CH2]S(=O)(=O)c1cnc(CN)nc1	[CH2-]S(=O)(=O)c1cnc(CN)nc1	271
[CH2]S(=O)(=O)c1cnc(CO)nc1	[CH2-]S(=O)(=O)c1cnc(CO)nc1	282
[CH2]S(=O)(=O)c1cnc(Cc2ccccc2)nc1	[CH2-]S(=O)(=O)c1cnc(Cc2ccccc2)nc1	266
[CH2]S(=O)(=O)c1cnc(F)nc1	[CH2-]S(=O)(=O)c1cnc(F)nc1	283
[CH2]S(=O)(=O)c1cnc(N)nc1	[CH2-]S(=O)(=O)c1cnc(N)nc1	242
CS(=O)(=O)c1cnc([NH])nc1	CS(=O)(=O)c1cnc([NH-])nc1	327
[CH2]S(=O)(=O)c1cnc(O)nc1	[CH2-]S(=O)(=O)c1cnc(O)nc1	264
CS(=O)(=O)c1cnc([O])nc1	CS(=O)(=O)c1cnc([O-])nc1	402
[CH2]S(=O)(=O)c1cnc(S)nc1	[CH2-]S(=O)(=O)c1cnc(S)nc1	273
CS(=O)(=O)c1cnc([S])nc1	CS(=O)(=O)c1cnc([S-])nc1	328
[CH2]S(=O)(=O)c1cncnc1	[CH2-]S(=O)(=O)c1cncnc1	270